# Calculated electron affinities of radicals (isolated molecules, 298.15 K, machine-learned potential, ±3 kJ/mol)

| radical | anion | electron affinity (kJ/mol) |
| --- | --- | --- |
| CN(C)c1cccc(C(=O)N[CH]C#N)c1 | CN(C)c1cccc(C(=O)N[CH-]C#N)c1 | 165.1 |
| CN(C)c1cccc(C(=O)[N]CC2CC2)c1 | CN(C)c1cccc(C(=O)[N-]CC2CC2)c1 | 273.3 |
| CN(C)C[N]C(=O)c1cccc([N+](=O)[O-])c1 | CN(C)C[N-]C(=O)c1cccc([N+](=O)[O-])c1 | 331.7 |
| CN(C)c1cccc(C(=O)[N]CC#N)c1 | CN(C)c1cccc(C(=O)[N-]CC#N)c1 | 340.6 |